Calculated isomers (isolated molecules, 298.15 K, from a machine-learned potential, ±1.1 kJ/mol)

C9H15NO

isomer,relative enthalpy (kJ/mol)
CO[C@@H]1C=C[C@H](N(C)C)C=C1,0
CO[C@@H]1C=C[C@@H](N(C)C)C=C1,1

C13H19N5O2

isomer,relative enthalpy (kJ/mol)
CC(=O)[C@H]1CC[C@]2(/C=N\c3nnn[nH]3)CCCC[C@H]2O1,10
CC(=O)[C@H]1CC[C@@]2(/C=N/c3nnn[nH]3)CCCC[C@H]2O1,11
CC(=O)[C@H]1CC[C@]2(/C=N/c3nnn[nH]3)CCCC[C@@H]2O1,0
CC(=O)[C@H]1CC[C@]2(/C=N\c3nnn[nH]3)CCCC[C@@H]2O1,20

C11H17BrF3NO5S

isomer,relative enthalpy (kJ/mol)
CO[C@]1(OCBr)CC[C@](SC)([N+](=O)[O-])[C@](O)(C(F)(F)F)[C@@H]1C,20
CO[C@]1(OCBr)CC[C@](SC)([N+](=O)[O-])[C@](O)(C(F)(F)F)[C@H]1C,15
CO[C@]1(OCBr)CC[C@](SC)([N+](=O)[O-])[C@@](O)(C(F)(F)F)[C@H]1C,13
CO[C@]1(OCBr)CC[C@@](SC)([N+](=O)[O-])[C@](O)(C(F)(F)F)[C@H]1C,0

C6H11N

isomer,relative enthalpy (kJ/mol)
C/N=C(\C)C1CC1,0
C/N=C(/C)C1CC1,4

C12H14NP

isomer,relative enthalpy (kJ/mol)
CP(C)/C=C\c1cccc(CC#N)c1,10
CP(C)/C=C/c1cccc(CC#N)c1,0

C13H19N3O2S

isomer,relative enthalpy (kJ/mol)
CSc1nncc(C(=O)O[C@H]2CC[C@@H]2CC(C)C)n1,0
CSc1nncc(C(=O)O[C@H]2CC[C@H]2CC(C)C)n1,9